**Calculated reaction thermochemistry (gas phase, 298.15 K, ±0.6 kcal/mol)**

{"reaction": "C=CC1CCC(O)C1 + Br ⇌ CC(Br)C1CCC(O)C1", "delta_h_kcal_per_mol": -20.1, "gibbs_energy_of_reaction_kcal_per_mol": -9.0}
{"reaction": "C=CC1CCC(O)C1 + C ⇌ C=C + CC1CCC(O)C1", "delta_h_kcal_per_mol": 5.2, "gibbs_energy_of_reaction_kcal_per_mol": 4.1}
{"reaction": "C=CC1CCC(O)C1 + ClCl ⇌ C=CC1CC(O)C(Cl)C1 + Cl", "delta_h_kcal_per_mol": -31.7, "gibbs_energy_of_reaction_kcal_per_mol": -30.9}
{"reaction": "C=CC1CCC(O)C1 + [H][H] ⇌ CCC1CCC(O)C1", "delta_h_kcal_per_mol": -29.8, "gibbs_energy_of_reaction_kcal_per_mol": -21.4}
{"reaction": "C=CC1CCC(O)C1 ⇌ C=CC1C=CCC1 + O", "delta_h_kcal_per_mol": 8.9, "gibbs_energy_of_reaction_kcal_per_mol": -2.4}
{"reaction": "C=CC1CCC(O)C1 + ClCl ⇌ C=CC1(Cl)CCC(O)C1 + Cl", "delta_h_kcal_per_mol": -32.3, "gibbs_energy_of_reaction_kcal_per_mol": -31.0}
{"reaction": "C=CC1CCC(O)C1 + O ⇌ CC(O)C1CCC(O)C1", "delta_h_kcal_per_mol": -14.5, "gibbs_energy_of_reaction_kcal_per_mol": -2.3}
{"reaction": "C=CC1CCC(O)C1 + O ⇌ OCCC1CCC(O)C1", "delta_h_kcal_per_mol": -9.0, "gibbs_energy_of_reaction_kcal_per_mol": 3.6}
{"reaction": "C=CC1CCC(OC)C1 + Br ⇌ COC1CCC(CCBr)C1", "delta_h_kcal_per_mol": -16.8, "gibbs_energy_of_reaction_kcal_per_mol": -5.7}
{"reaction": "C=CC1CCC(OC)C1 + O ⇌ COC1CCC(CCO)C1", "delta_h_kcal_per_mol": -9.0, "gibbs_energy_of_reaction_kcal_per_mol": 3.8}
{"reaction": "C=CC1CCC(OC)C1 + C ⇌ C=C + COC1CCC(C)C1", "delta_h_kcal_per_mol": 5.3, "gibbs_energy_of_reaction_kcal_per_mol": 4.6}
{"reaction": "C=CC1CCC(OC)C1 + Cl ⇌ COC1CCC(CCCl)C1", "delta_h_kcal_per_mol": -14.8, "gibbs_energy_of_reaction_kcal_per_mol": -3.7}
{"reaction": "C=CC1CCC(OC)C1 + ClCl ⇌ C=CC1CCC(OC)C1Cl + Cl", "delta_h_kcal_per_mol": -31.1, "gibbs_energy_of_reaction_kcal_per_mol": -30.5}
{"reaction": "C=CC1CCC(OC)C1 + C=CC=C ⇌ COC1CCC(C2CC=CCC2)C1", "delta_h_kcal_per_mol": -39.2, "gibbs_energy_of_reaction_kcal_per_mol": -24.3}
{"reaction": "C=CC1CCC(OC)C1 + BrBr ⇌ COC1CCC(C(Br)CBr)C1", "delta_h_kcal_per_mol": -29.8, "gibbs_energy_of_reaction_kcal_per_mol": -17.8}
{"reaction": "C=CC1CCC(OC)C1 + [H][H] ⇌ CCC1CCC(OC)C1", "delta_h_kcal_per_mol": -29.6, "gibbs_energy_of_reaction_kcal_per_mol": -20.8}
{"reaction": "CC(=O)C1CCC(F)C1 + CO ⇌ COC(C)(O)C1CCC(F)C1", "delta_h_kcal_per_mol": -8.0, "gibbs_energy_of_reaction_kcal_per_mol": 5.8}
{"reaction": "CC(=O)C1CCC(F)C1 + CN ⇌ CN=C(C)C1CCC(F)C1 + O", "delta_h_kcal_per_mol": 0.4, "gibbs_energy_of_reaction_kcal_per_mol": 1.8}
{"reaction": "CC(=O)C1CCC(F)C1 + C ⇌ CC + O=CC1CCC(F)C1", "delta_h_kcal_per_mol": 9.8, "gibbs_energy_of_reaction_kcal_per_mol": 9.1}
{"reaction": "CC(=O)C1CCC(F)C1 + NO ⇌ CC(=NO)C1CCC(F)C1 + O", "delta_h_kcal_per_mol": -10.5, "gibbs_energy_of_reaction_kcal_per_mol": -8.7}
{"reaction": "CC(=O)C1CCC(F)C1 + [H][H] ⇌ CC(O)C1CCC(F)C1", "delta_h_kcal_per_mol": -13.0, "gibbs_energy_of_reaction_kcal_per_mol": -4.1}
{"reaction": "CC(=O)C1CCC(F)C1 + ClCl ⇌ CC(=O)C1CC(F)C(Cl)C1 + Cl", "delta_h_kcal_per_mol": -29.3, "gibbs_energy_of_reaction_kcal_per_mol": -28.7}
{"reaction": "CC(=O)C1CCC(F)C1 + C#N ⇌ CC(O)(C#N)C1CCC(F)C1", "delta_h_kcal_per_mol": -10.7, "gibbs_energy_of_reaction_kcal_per_mol": 0.9}
{"reaction": "CC(=O)C1CCC(F)C1 + ClCl ⇌ CC(=O)C1CCC(F)(Cl)C1 + Cl", "delta_h_kcal_per_mol": -31.2, "gibbs_energy_of_reaction_kcal_per_mol": -30.4}